Calculated vibrations (isolated molecules, harmonic):

NS(=O)(=O)[C@]1(Cl)CC[C@H](CO)[C@@H](F)N1C#C[C@H]1CCCCCN1, C14H23ClFN3O3S

Harmonic vibrations (cm^-1): 18, 22, 35, 43, 56, 80, 92, 101, 115, 129, 147, 168, 182, 192, 222, 228, 238, 272, 277, 280, 288, 298, 312, 327, 339, 357, 380, 405, 412, 424, 451, 465, 467, 497, 509, 518, 548, 550, 585, 603, 621, 688, 702, 743, 768, 795, 798, 842, 863, 885, 893, 924, 933, 950, 978, 985, 993, 1006, 1013, 1051, 1061, 1077, 1096, 1106, 1117, 1122, 1128, 1156, 1164, 1172, 1179, 1193, 1205, 1208, 1228, 1235, 1247, 1248, 1284, 1304, 1305, 1308, 1320, 1332, 1350, 1356, 1362, 1369, 1377, 1382, 1388, 1397, 1406, 1411, 1415, 1423, 1446, 1454, 1481, 1489, 1491, 1494, 1504, 1505, 1505, 1515, 1527, 1622, 2326, 2955, 2970, 3017, 3026, 3032, 3040, 3044, 3049, 3058, 3066, 3071, 3074, 3078, 3084, 3088, 3091, 3094, 3121, 3154, 3299, 3494, 3637, 3864
Zero-point energy: 239.1 kcal/mol
Entropy at 298.15 K (vibrations below 60 cm^-1 counted as 60): 674.0 J/(mol K)
Rotational constants (GHz): 0.384, 0.134, 0.115

NS(=O)(=O)[C@]1(Cl)CC[C@@H](CO)[C@H](F)N1C#C[C@H]1CCCCCN1, C14H23ClFN3O3S

Harmonic vibrations (cm^-1): 19, 23, 33, 36, 54, 72, 88, 97, 130, 143, 159, 182, 195, 204, 221, 240, 249, 252, 260, 270, 296, 302, 306, 323, 333, 363, 379, 402, 432, 445, 466, 474, 487, 504, 509, 523, 534, 568, 585, 591, 617, 662, 686, 728, 755, 792, 822, 842, 857, 869, 882, 894, 914, 921, 956, 980, 988, 1008, 1014, 1022, 1043, 1053, 1059, 1094, 1102, 1113, 1119, 1141, 1143, 1169, 1174, 1205, 1209, 1219, 1220, 1245, 1254, 1264, 1281, 1296, 1302, 1305, 1322, 1330, 1332, 1358, 1366, 1373, 1384, 1388, 1393, 1399, 1406, 1408, 1411, 1429, 1445, 1455, 1477, 1483, 1485, 1487, 1496, 1503, 1504, 1516, 1526, 1593, 2312, 2994, 3004, 3018, 3028, 3035, 3040, 3046, 3049, 3052, 3065, 3072, 3074, 3079, 3083, 3083, 3093, 3111, 3145, 3152, 3503, 3551, 3623, 3861
Zero-point energy: 239.2 kcal/mol
Entropy at 298.15 K (vibrations below 60 cm^-1 counted as 60): 670.9 J/(mol K)
Rotational constants (GHz): 0.358, 0.150, 0.132

NS(=O)(=O)[C@]1(Cl)CC[C@@H]1C(=O)O, C5H8ClNO4S

Harmonic vibrations (cm^-1): 52, 97, 110, 163, 183, 203, 218, 266, 287, 312, 353, 380, 435, 477, 486, 518, 563, 587, 636, 669, 716, 746, 798, 805, 912, 934, 952, 1024, 1054, 1073, 1120, 1128, 1135, 1195, 1212, 1240, 1248, 1271, 1278, 1329, 1415, 1419, 1485, 1504, 1604, 1797, 3074, 3093, 3108, 3156, 3177, 3482, 3624, 3762
Zero-point energy: 91.3 kcal/mol
Entropy at 298.15 K (vibrations below 60 cm^-1 counted as 60): 445.1 J/(mol K)
Rotational constants (GHz): 0.994, 0.699, 0.629

NS(=O)(=O)[C@]1(F)CCCO[C@H]1/C(=C(/Cl)N1CCOC1)C(F)F, C11H16ClF3N2O4S

Harmonic vibrations (cm^-1): 34, 49, 56, 68, 70, 80, 88, 112, 118, 145, 165, 187, 206, 211, 221, 234, 249, 259, 276, 299, 313, 322, 330, 369, 380, 430, 472, 495, 510, 527, 536, 547, 584, 597, 609, 665, 679, 705, 724, 759, 810, 854, 878, 881, 893, 914, 932, 944, 973, 981, 992, 1038, 1042, 1066, 1079, 1080, 1088, 1099, 1127, 1137, 1141, 1147, 1163, 1183, 1200, 1211, 1244, 1248, 1265, 1278, 1289, 1305, 1317, 1358, 1364, 1372, 1382, 1384, 1389, 1389, 1410, 1413, 1423, 1453, 1483, 1490, 1510, 1514, 1519, 1532, 1594, 1692, 2995, 3015, 3048, 3052, 3052, 3060, 3067, 3107, 3109, 3123, 3128, 3137, 3144, 3164, 3532, 3642
Zero-point energy: 182.3 kcal/mol
Entropy at 298.15 K (vibrations below 60 cm^-1 counted as 60): 635.6 J/(mol K)
Rotational constants (GHz): 0.331, 0.207, 0.191

NS(=O)(=O)[C@]1(F)CCCO[C@H]1/C(=C(\Cl)N1CCOC1)C(F)F, C11H16ClF3N2O4S

Harmonic vibrations (cm^-1): 27, 33, 55, 73, 81, 95, 98, 111, 118, 152, 172, 185, 190, 206, 223, 246, 252, 267, 282, 300, 313, 325, 333, 369, 377, 397, 430, 471, 496, 510, 528, 541, 567, 590, 612, 659, 666, 689, 702, 766, 798, 861, 874, 890, 901, 918, 934, 964, 978, 989, 1008, 1038, 1039, 1048, 1067, 1087, 1103, 1112, 1121, 1132, 1136, 1157, 1179, 1198, 1212, 1226, 1244, 1256, 1265, 1285, 1298, 1312, 1347, 1352, 1363, 1379, 1383, 1386, 1387, 1412, 1418, 1426, 1429, 1449, 1485, 1491, 1510, 1516, 1526, 1549, 1590, 1648, 2994, 3021, 3049, 3055, 3059, 3062, 3067, 3109, 3114, 3122, 3126, 3149, 3153, 3193, 3524, 3640
Zero-point energy: 182.4 kcal/mol
Entropy at 298.15 K (vibrations below 60 cm^-1 counted as 60): 633.1 J/(mol K)
Rotational constants (GHz): 0.405, 0.182, 0.166

NS(=O)(=O)[C@]1(F)CCCO[C@@H]1/C(=C(/Cl)N1CCOC1)C(F)F, C11H16ClF3N2O4S

Harmonic vibrations (cm^-1): 19, 44, 50, 73, 82, 83, 106, 118, 136, 155, 160, 186, 196, 219, 229, 243, 265, 265, 278, 304, 310, 321, 338, 375, 418, 444, 457, 469, 472, 494, 537, 541, 550, 585, 592, 611, 658, 685, 698, 739, 759, 864, 875, 890, 911, 918, 931, 961, 972, 985, 990, 1023, 1060, 1074, 1080, 1084, 1096, 1113, 1124, 1138, 1150, 1157, 1166, 1183, 1199, 1204, 1238, 1251, 1257, 1280, 1286, 1303, 1316, 1350, 1360, 1377, 1379, 1381, 1391, 1393, 1409, 1411, 1418, 1452, 1490, 1495, 1511, 1514, 1521, 1536, 1584, 1694, 2990, 3008, 3014, 3031, 3042, 3062, 3065, 3114, 3114, 3123, 3126, 3140, 3145, 3193, 3544, 3681
Zero-point energy: 182.1 kcal/mol
Entropy at 298.15 K (vibrations below 60 cm^-1 counted as 60): 630.3 J/(mol K)
Rotational constants (GHz): 0.357, 0.204, 0.183